A distorted molecule: calculated positions (nm), relaxed positions (nm), forces (kJ/mol/nm, ±9) and work on the way back, half of force times distance (kJ/mol); atoms in the order of the SMILES, hydrogens last

**O=C(O)C/C=N/C(=O)C[C@H]1CO1**

Positions:
O1 0.1303 -0.2886 -0.1443
C2 0.0048 -0.3301 -0.1472
O3 -0.0255 -0.4299 -0.2218
C4 -0.0973 -0.2662 -0.0684
C5 -0.0522 -0.1489 0.0118
N6 -0.1134 -0.0378 0.0047
C7 -0.0658 0.0652 0.0898
O8 -0.0503 0.0496 0.2085
C9 -0.0445 0.1957 0.0181
C10 0.0188 0.2994 0.1059
C11 0.1626 0.3230 0.1025
O12 0.0721 0.4126 0.0370
H13 0.0521 -0.4628 -0.2690
H14 -0.1364 -0.3438 -0.0021
H15 -0.1776 -0.2377 -0.1360
H16 0.0344 -0.1625 0.0767
H17 -0.1419 0.2297 -0.0178
H18 0.0163 0.1784 -0.0709
H19 -0.0344 0.3234 0.1970
H20 0.2124 0.3636 0.1895
H21 0.2240 0.2638 0.0356

Relaxed positions:
O1 0.1303 -0.2886 -0.1443
C2 0.0162 -0.3264 -0.1468
O3 -0.0255 -0.4299 -0.2218
C4 -0.0973 -0.2662 -0.0684
C5 -0.0522 -0.1489 0.0118
N6 -0.1134 -0.0378 0.0047
C7 -0.0658 0.0652 0.0898
O8 -0.0503 0.0496 0.2085
C9 -0.0445 0.1957 0.0181
C10 0.0188 0.2994 0.1059
C11 0.1626 0.3230 0.1025
O12 0.0721 0.4126 0.0370
H13 0.0521 -0.4628 -0.2690
H14 -0.1364 -0.3438 -0.0021
H15 -0.1776 -0.2377 -0.1360
H16 0.0344 -0.1625 0.0767
H17 -0.1419 0.2297 -0.0178
H18 0.0163 0.1784 -0.0709
H19 -0.0344 0.3234 0.1970
H20 0.2124 0.3636 0.1895
H21 0.2240 0.2638 0.0356

Forces:
O1 -5084 -1518 19
C2 8204 2582 51
O3 -1516 -1557 -899
C4 -1547 104 459
C5 314 57 -19
N6 -44 -108 -85
C7 6 -24 17
O8 -4 -2 11
C9 3 11 -25
C10 -29 2 2
C11 47 -16 -11
O12 -9 -1 0
H13 136 334 244
H14 -211 77 116
H15 -228 84 125
H16 -23 -34 -35
H17 4 -1 1
H18 -6 0 15
H19 1 0 -1
H20 -3 3 1
H21 -7 7 13

Work:
O1 0.0
C2 51.5
O3 0.0
C4 0.0
C5 0.0
N6 0.0
C7 0.0
O8 0.0
C9 0.0
C10 0.0
C11 0.0
O12 0.0
H13 0.0
H14 0.0
H15 0.0
H16 0.0
H17 0.0
H18 0.0
H19 0.0
H20 0.0
H21 0.0

Sum of the work: 51.5 kJ/mol. Energy above the relaxed shape: 56.3 kJ/mol